## Computed conformers (gas phase, atoms numbered as in the SMILES, hydrogens last, ±0.004 eV)

### COc1cc(S[C@@H]2C[C@@H](SC)CCC[C@@]2(C)C(N)=O)ccc1O

conformer: shape | energy above the lowest (eV)
- 1: C1-O2-C3-C4 2°; C4-C5-S6-C7 -66°; C5-S6-C7-C8 -87°; C8-C9-S10-C11 -177°; C14-C15-C17-N18 -113° | 0.000
- 2: C1-O2-C3-C4 -3°; C4-C5-S6-C7 94°; C5-S6-C7-C8 -61°; C8-C9-S10-C11 61°; C14-C15-C17-N18 -32° | 0.038
- 3: C1-O2-C3-C4 0°; C4-C5-S6-C7 58°; C5-S6-C7-C8 -138°; C8-C9-S10-C11 -59°; C14-C15-C17-N18 60° | 0.056
- 4: C1-O2-C3-C4 -2°; C4-C5-S6-C7 95°; C5-S6-C7-C8 -61°; C8-C9-S10-C11 63°; C14-C15-C17-N18 164° | 0.067
- 5: C1-O2-C3-C4 -3°; C4-C5-S6-C7 107°; C5-S6-C7-C8 -82°; C8-C9-S10-C11 -162°; C14-C15-C17-N18 -101° | 0.069

### COc1cc(S[C@@H]2C[C@@H](SC)CCC[C@]2(C)C(N)=O)ccc1O

- 1: C1-O2-C3-C4 1°; C4-C5-S6-C7 -75°; C5-S6-C7-C8 -45°; C8-C9-S10-C11 -55°; C14-C15-C17-N18 -162° | 0.000
- 2: C1-O2-C3-C4 0°; C4-C5-S6-C7 106°; C5-S6-C7-C8 62°; C8-C9-S10-C11 -162°; C14-C15-C17-N18 -163° | 0.081
- 3: C1-O2-C3-C4 1°; C4-C5-S6-C7 61°; C5-S6-C7-C8 -137°; C8-C9-S10-C11 -63°; C14-C15-C17-N18 164° | 0.107
- 4: C1-O2-C3-C4 0°; C4-C5-S6-C7 -76°; C5-S6-C7-C8 -74°; C8-C9-S10-C11 66°; C14-C15-C17-N18 -83° | 0.118
- 5: C1-O2-C3-C4 4°; C4-C5-S6-C7 119°; C5-S6-C7-C8 87°; C8-C9-S10-C11 -60°; C14-C15-C17-N18 116° | 0.185

### COc1cc(S[C@@H]2C[C@H](SC)CCC[C@@]2(C)C(N)=O)ccc1O

- 1: C1-O2-C3-C4 1°; C4-C5-S6-C7 117°; C5-S6-C7-C8 -63°; C8-C9-S10-C11 72°; C14-C15-C17-N18 152° | 0.000
- 2: C1-O2-C3-C4 -6°; C4-C5-S6-C7 102°; C5-S6-C7-C8 -71°; C8-C9-S10-C11 174°; C14-C15-C17-N18 159° | 0.052
- 3: C1-O2-C3-C4 -7°; C4-C5-S6-C7 100°; C5-S6-C7-C8 -71°; C8-C9-S10-C11 -61°; C14-C15-C17-N18 157° | 0.071
- 4: C1-O2-C3-C4 -3°; C4-C5-S6-C7 107°; C5-S6-C7-C8 -70°; C8-C9-S10-C11 -60°; C14-C15-C17-N18 151° | 0.076
- 5: C1-O2-C3-C4 -8°; C4-C5-S6-C7 58°; C5-S6-C7-C8 -179°; C8-C9-S10-C11 176°; C14-C15-C17-N18 -108° | 0.085

### COc1cc(S[C@@H]2C[C@H](SC)CCC[C@]2(C)C(N)=O)ccc1O

- 1: C1-O2-C3-C4 1°; C4-C5-S6-C7 -64°; C5-S6-C7-C8 -84°; C8-C9-S10-C11 57°; C14-C15-C17-N18 9° | 0.000
- 2: C1-O2-C3-C4 -3°; C4-C5-S6-C7 74°; C5-S6-C7-C8 6°; C8-C9-S10-C11 69°; C14-C15-C17-N18 99° | 0.037
- 3: C1-O2-C3-C4 -7°; C4-C5-S6-C7 83°; C5-S6-C7-C8 -92°; C8-C9-S10-C11 -57°; C14-C15-C17-N18 88° | 0.086
- 4: C1-O2-C3-C4 1°; C4-C5-S6-C7 -79°; C5-S6-C7-C8 -89°; C8-C9-S10-C11 -56°; C14-C15-C17-N18 86° | 0.120
- 5: C1-O2-C3-C4 1°; C4-C5-S6-C7 107°; C5-S6-C7-C8 -65°; C8-C9-S10-C11 70°; C14-C15-C17-N18 137° | 0.120

### COc1cc(Sc2cccc(S(N)(=O)=O)c2)cnc1C(C)C

- 1: C1-O2-C3-C4 -8°; C4-C5-S6-C7 55°; C5-S6-C7-C8 -165°; C10-C11-S12-N13 -111°; C11-S12-N13-H30 -126° | 0.000
- 2: C1-O2-C3-C4 -9°; C4-C5-S6-C7 54°; C5-S6-C7-C8 -165°; C10-C11-S12-N13 -104°; C11-S12-N13-H30 -121° | 0.001
- 3: C1-O2-C3-C4 0°; C4-C5-S6-C7 76°; C5-S6-C7-C8 -165°; C10-C11-S12-N13 96°; C11-S12-N13-H30 -111° | 0.045
- 4: C1-O2-C3-C4 -1°; C4-C5-S6-C7 61°; C5-S6-C7-C8 37°; C10-C11-S12-N13 90°; C11-S12-N13-H30 115° | 0.056
- 5: C1-O2-C3-C4 -2°; C4-C5-S6-C7 46°; C5-S6-C7-C8 76°; C10-C11-S12-N13 104°; C11-S12-N13-H30 -109° | 0.064

### COc1cc([N+](=O)[O-])cc([N+](=O)[O-])c1C(=O)OCNC(C)=O

- 1: C1-O2-C3-C4 11°; C4-C5-N6-O7 0°; C9-C10-N11-O12 -161°; C10-C14-C15-O16 78°; C14-C15-O17-C18 -169° | 0.000
- 2: C1-O2-C3-C4 11°; C4-C5-N6-O7 -1°; C9-C10-N11-O12 -158°; C10-C14-C15-O16 75°; C14-C15-O17-C18 -169° | 0.009
- 3: C1-O2-C3-C4 -3°; C4-C5-N6-O7 0°; C9-C10-N11-O12 168°; C10-C14-C15-O16 -85°; C14-C15-O17-C18 179° | 0.010
- 4: C1-O2-C3-C4 -3°; C4-C5-N6-O7 -180°; C9-C10-N11-O12 12°; C10-C14-C15-O16 84°; C14-C15-O17-C18 -164° | 0.012
- 5: C1-O2-C3-C4 1°; C4-C5-N6-O7 -1°; C9-C10-N11-O12 -13°; C10-C14-C15-O16 -84°; C14-C15-O17-C18 176° | 0.149